Computed tautomeric equilibria (isolated molecules, 298.15 K, ±0.3 to 1 kcal/mol)

| tautomer A | tautomer B | ΔH (A to B) (kcal/mol) | ΔG (A to B) (kcal/mol) |
| --- | --- | --- | --- |
| Cc1cnc(NC(=O)N(N)c2noc(C(=O)O)n2)cc1C(F)F | Cc1cnc(N=C(O)N(N)c2noc(C(=O)O)n2)cc1C(F)F | 10.9 | 11.5 |
| Cc1cnc(NC(=O)N(N)c2noc(C(=O)O)n2)cc1C(F)F | Cc1c[nH]c(=NC(=O)N(N)c2noc(C(=O)O)n2)cc1C(F)F | 7.4 | 8.2 |
| Cc1cnc(NN)c(S(N)(=O)=O)c1P(C)CC=NO | Cc1c[nH]c(=NN)c(S(N)(=O)=O)c1P(C)CC=NO | 14.4 | 14.7 |
| Cc1cnc(NN)c(S(N)(=O)=O)c1P(C)CC=NO | Cc1c[nH]c(=NN)c(S(N)(=O)=O)c1P(C)CCN=O | 27.0 | 26.4 |
| Cc1cnc(NN)c(S(N)(=O)=O)c1P(C)CC=NO | Cc1cnc(NN)c(S(N)(=O)=O)c1P(C)CCN=O | 17.0 | 16.3 |
| Cc1cncc(CC(=O)c2cccc3c2CCSCC3)n1 | C=C1C=NC=C(C=C(O)c2cccc3c2CCSCC3)N1 | 26.1 | 26.2 |
| Cc1cncc(CC(=O)c2cccc3c2CCSCC3)n1 | C=C1C=NC=C(CC(=O)c2cccc3c2CCSCC3)N1 | 21.1 | 21.5 |
| Cc1cncc(CC(=O)c2cccc3c2CCSCC3)n1 | CC1=CN=CC(=CC(=O)c2cccc3c2CCSCC3)N1 | 3.7 | 4.1 |
| Cc1cncc(CC(=O)c2cccc3c2CCSCC3)n1 | Cc1cncc(C=C(O)c2cccc3c2CCSCC3)n1 | -2.6 | -2.1 |
| Cc1cnccc1C=Nc1cnc(CCO)c(F)c1 | Cc1cnccc1C=NC1=CNC(=CCO)C(F)=C1 | 21.1 | 20.9 |
| Cc1cnccc1C=Nc1cnc(CCO)c(F)c1 | CC1=CNC=CC1=CN=C1C=NC(=CCO)C(F)=C1 | 31.4 | 31.2 |
| Cc1cnn(C=NO)n1 | Cc1cnn(CN=O)n1 | 14.3 | 13.7 |
| Cc1cnncn1 | C=C1C=NN=CN1 | 14.6 | 15.2 |
| Cc1cnncn1 | C=C1C=NNC=N1 | 9.4 | 9.6 |